## Conformers of C=CCS/C=C\OC(F)(F)F (computed, gas phase, atoms numbered as in the SMILES, hydrogens last, machine-learned potential, ±0.4 kJ/mol)

{"conformer": "1", "shape": "C1-C2-C3-S4 118°; C2-C3-S4-C5 -62°; C3-S4-C5-C6 -170°; C5-C6-O7-C8 -167°; C6-O7-C8-F9 -60°", "relative_energy_kj_per_mol": 0.0}
{"conformer": "2", "shape": "C1-C2-C3-S4 -3°; C2-C3-S4-C5 -69°; C3-S4-C5-C6 179°; C5-C6-O7-C8 -165°; C6-O7-C8-F9 -60°", "relative_energy_kj_per_mol": 5.0}
{"conformer": "3", "shape": "C1-C2-C3-S4 -3°; C2-C3-S4-C5 -70°; C3-S4-C5-C6 -175°; C5-C6-O7-C8 162°; C6-O7-C8-F9 60°", "relative_energy_kj_per_mol": 5.1}
{"conformer": "4", "shape": "C1-C2-C3-S4 117°; C2-C3-S4-C5 75°; C3-S4-C5-C6 -165°; C5-C6-O7-C8 167°; C6-O7-C8-F9 60°", "relative_energy_kj_per_mol": 6.6}
{"conformer": "5", "shape": "C1-C2-C3-S4 -118°; C2-C3-S4-C5 -76°; C3-S4-C5-C6 177°; C5-C6-O7-C8 164°; C6-O7-C8-F9 180°", "relative_energy_kj_per_mol": 7.2}